## Reaction enthalpies from bond strengths (computed, isolated molecules, 298.15 K, bond dissociation enthalpies in kcal/mol, ±0.6 kcal/mol)

CC(=O)Cc1ccc(Cl)cc1 + CCl -> C + CC(=O)Cc1ccc(Cl)cc1Cl: ΔH -5.1 kcal/mol
  broken: H-C in CC(=O)Cc1ccc(Cl)cc1 112.8, C-Cl in CCl 83.6
  formed: H-C in C 104.7, C-Cl in CC(=O)Cc1ccc(Cl)cc1Cl 96.8

O=C(CCCc1ccccc1)OO + [H][H] -> OO + O=CCCCc1ccccc1: ΔH 11.1 kcal/mol
  broken: O-C in O=C(CCCc1ccccc1)OO 83.1, H-H in [H][H] 104.1
  formed: O-H in OO 86.9, C-H in O=CCCCc1ccccc1 89.2

CC(=O)CCC=C=CC1CC1 + O -> CC(=O)CO + CC=C=CC1CC1: ΔH 12.8 kcal/mol
  broken: C-C in CC(=O)CCC=C=CC1CC1 73.4, O-H in O 118.6
  formed: C-O in CC(=O)CO 90.4, C-H in CC=C=CC1CC1 88.8